# Conformers, computed (gas phase, atoms numbered as in the SMILES, hydrogens last, from a machine-learned potential, ±0.1 kcal/mol)

## CO[C@H](C)CCCN

conformer	shape	ΔE (kcal/mol)
1	C1-O2-C3-C4 -78°; O2-C3-C5-C6 -77°; C3-C5-C6-C7 59°; C5-C6-C7-N8 56°; C6-C7-N8-H22 -79°	0.00
2	C1-O2-C3-C4 -75°; O2-C3-C5-C6 -55°; C3-C5-C6-C7 -55°; C5-C6-C7-N8 -55°; C6-C7-N8-H22 -63°	0.12
3	C1-O2-C3-C4 -75°; O2-C3-C5-C6 -62°; C3-C5-C6-C7 -177°; C5-C6-C7-N8 64°; C6-C7-N8-H22 -176°	0.22
4	C1-O2-C3-C4 -76°; O2-C3-C5-C6 -62°; C3-C5-C6-C7 -179°; C5-C6-C7-N8 -179°; C6-C7-N8-H22 -58°	0.27
5	C1-O2-C3-C4 -75°; O2-C3-C5-C6 -63°; C3-C5-C6-C7 -178°; C5-C6-C7-N8 -64°; C6-C7-N8-H22 -56°	0.53

## CCO[C@H]1CC[C@H]2C[C@@H](C)OC[C@H]2[C@@H]1B(O)O

conformer	shape	ΔE (kcal/mol)
1	C1-C2-O3-C4 -177°; C2-O3-C4-C5 80°; C13-C14-B15-O16 -177°; C14-B15-O16-H39 2°; C14-B15-O17-H40 -179°; hydrogen bond O16-H···O3 1.97 Å	0.00
2	C1-C2-O3-C4 -179°; C2-O3-C4-C5 81°; C13-C14-B15-O16 -74°; C14-B15-O16-H39 179°; C14-B15-O17-H40 -179°	3.36
3	C1-C2-O3-C4 -177°; C2-O3-C4-C5 81°; C13-C14-B15-O16 -83°; C14-B15-O16-H39 179°; C14-B15-O17-H40 -179°	5.62

## OBCc1ccc(F)cc1

conformer	shape	ΔE (kcal/mol)
1	H11-O1-B2-C3 0°; O1-B2-C3-C4 -1°; B2-C3-C4-C5 86°	0.00
2	H11-O1-B2-C3 -177°; O1-B2-C3-C4 107°; B2-C3-C4-C5 97°	1.52
3	H11-O1-B2-C3 177°; O1-B2-C3-C4 -110°; B2-C3-C4-C5 -84°	1.55
4	H11-O1-B2-C3 0°; O1-B2-C3-C4 121°; B2-C3-C4-C5 -101°	2.60